Geometry and vibrations of ONc1cnc2ccccc2c1, C9H8N2O (computed, isolated molecules, Å, at the energy minimum)

Frequencies (harmonic, cm-1): 80, 120, 183, 186, 282, 346, 360, 417, 433, 482, 521, 531, 558, 621, 648, 708, 762, 782, 796, 838, 873, 909, 933, 941, 976, 998, 1010, 1038, 1051, 1141, 1155, 1196, 1225, 1256, 1300, 1371, 1392, 1395, 1421, 1450, 1493, 1505, 1547, 1618, 1659, 1672, 3137, 3176, 3190, 3202, 3213, 3214, 3515, 3826
Zero-point energy: 4.256 eV
Entropy at 298.15 K (vibrations below 60 cm^-1 counted as 60): 395.2 J/(mol K)
Rotational constants (GHz): 2.382, 0.624, 0.496

20
ONc1cnc2ccccc2c1
N -0.97 -2.30 2.07
H 1.87 2.62 -2.76
C 0.16 2.60 -1.44
O -2.31 -1.93 2.37
C -0.41 -1.45 1.09
C -0.87 -0.20 0.80
C -0.16 0.58 -0.15
H -1.76 0.19 1.27
C 0.99 0.02 -0.75
H 2.59 0.32 -2.14
C 1.31 2.04 -2.04
N 1.43 -1.24 -0.46
C 0.75 -1.92 0.43
H -2.28 -1.76 3.31
H -1.44 2.31 -0.05
C -0.56 1.89 -0.51
H 1.12 -2.92 0.66
C 1.72 0.78 -1.70
H -1.02 -3.25 1.72
H -0.15 3.60 -1.71